Electron affinities of radicals (calculated, gas phase, 298.15 K, ±0.5 kcal/mol):

{"radical": "NC[C](CC1CCC1)C(N)=O", "anion": "NC[C-](CC1CCC1)C(N)=O", "electron_affinity_kcal_per_mol": 34.5}
{"radical": "[NH]C(=O)C(CN)CC1CCC1", "anion": "[NH-]C(=O)C(CN)CC1CCC1", "electron_affinity_kcal_per_mol": 69.1}